## Enthalpies of homolysis of CN(C)C1NCCCS1, computed (gas phase, 298.15 K, some bonds left out, ±2 kJ/mol)

bond: radicals formed | enthalpy of homolysis (kJ/mol)
- C-N: methyl radical, [CH3] + C[N]C1NCCCS1 | 337
- C-N: C[N]C + [CH]1NCCCS1 | 302
- C-H: [CH2]N(C)C1NCCCS1 + hydrogen atom, [H] | 393
- C-H: CN(C)[C]1NCCCS1 + hydrogen atom, [H] | 369
- N-H: CN(C)C1[N]CCCS1 + hydrogen atom, [H] | 390
- C-H: CN(C)C1NC[CH]CS1 + hydrogen atom, [H] | 417
- C-H: CN(C)C1NCC[CH]S1 + hydrogen atom, [H] | 390